# Computed electron affinities of radicals (gas phase, 298.15 K, ±0.5 kcal/mol)

radical,anion,electron affinity (kcal/mol)
C1CC1C[N]CC1CC1,C1CC1C[N-]CC1CC1,22.4
C#CC[N]Cc1ccccc1,C#CC[N-]Cc1ccccc1,30.2
[C]#CCNCc1ccccc1,[C-]#CCNCc1ccccc1,72.4